# Tautomeric equilibria, calculated (gas phase, 298.15 K, ±0.4 kcal/mol)

tautomer A,tautomer B,ΔH (A to B) (kcal/mol),ΔG (A to B) (kcal/mol),B at equilibrium (%)
Nc1ccnc(C=O)c1,N=c1cc[nH]c(C=O)c1,13.7,13.8,<1